Distorted molecules, calculated positions (Å), displacements from the relaxed shape (Å), forces (kJ/mol/Å, ±0.9) and work on the way back, half of force times distance (kJ/mol). Atoms in the order of the SMILES, hydrogens last

CN(C)[C@@H](O)C(=O)CO

C1: at (-0.406, -0.226, 2.122); moved by (0.000, 0.000, 0.000); force (558.9, 87.5, -51.9); work (0.0)
N2: at (-0.079, 0.196, 0.763); moved by (0.000, 0.000, 0.000); force (12.6, 2.5, -12.9); work (0.0)
C3: at (-0.758, 1.448, 0.442); moved by (0.000, 0.000, 0.000); force (-2.8, -1.5, -1.1); work (0.0)
C4: at (-0.382, -0.858, -0.191); moved by (0.000, 0.000, 0.000); force (3.1, 4.0, -0.8); work (0.0)
O5: at (-1.743, -1.147, -0.320); moved by (0.000, 0.000, 0.000); force (-3.1, -0.5, 1.0); work (0.0)
C6: at (0.196, -0.466, -1.551); moved by (0.000, 0.000, 0.000); force (2.0, -1.4, 4.5); work (0.0)
O7: at (-0.526, -0.426, -2.521); moved by (0.000, 0.000, 0.000); force (-1.8, 1.1, -3.0); work (0.0)
C8: at (1.663, -0.098, -1.627); moved by (0.000, 0.000, 0.000); force (-2.0, 1.5, -0.1); work (0.0)
O9: at (2.389, -0.382, -0.460); moved by (0.000, 0.000, 0.000); force (2.7, -0.5, -2.2); work (0.0)
H10: at (0.129, -1.145, 2.355); moved by (0.000, 0.000, 0.000); force (9.5, 2.5, 0.0); work (0.0)
H11: at (-0.087, 0.547, 2.820); moved by (0.000, 0.000, 0.000); force (10.0, -0.8, -1.9); work (0.0)
H12: at (-1.350, -0.377, 2.234); moved by (0.129, 0.021, -0.016); force (-588.4, -94.0, 66.3); work (39.5)
H13: at (-1.846, 1.358, 0.517); moved by (0.000, 0.000, 0.000); force (1.2, 1.4, -0.8); work (0.0)
H14: at (-0.419, 2.216, 1.134); moved by (0.000, 0.000, 0.000); force (0.2, 0.7, 0.9); work (0.0)
H15: at (-0.506, 1.768, -0.569); moved by (0.000, 0.000, 0.000); force (-0.9, -0.2, 0.3); work (0.0)
H16: at (0.147, -1.750, 0.155); moved by (0.000, 0.000, 0.000); force (0.2, -0.8, 0.2); work (0.0)
H17: at (-1.975, -0.939, -1.236); moved by (0.000, 0.000, 0.000); force (0.3, -0.6, -0.1); work (0.0)
H18: at (2.103, -0.658, -2.450); moved by (0.000, 0.000, 0.000); force (0.2, -0.7, -0.5); work (0.0)
H19: at (1.706, 0.964, -1.899); moved by (0.000, 0.000, 0.000); force (0.5, -1.1, 0.4); work (0.0)
H20: at (1.871, -0.004, 0.267); moved by (0.000, 0.000, 0.000); force (-2.2, 0.7, 1.7); work (0.0)

Sum of the work: 39.5 kJ/mol. Energy above the relaxed shape: 34.5 kJ/mol

C(=C/Oc1ccccc1)/OCOc1ccccc1

C1: at (1.893, 2.140, 1.214); moved by (0.131, -0.093, 0.063); force (-883.0, 277.7, -259.0); work (78.9)
C2: at (0.631, 2.591, 0.679); moved by (0.102, 0.062, -0.074); force (36.0, -284.9, 233.4); work (15.6)
O3: at (-0.534, 1.938, 1.197); moved by (0.021, 0.096, -0.033); force (70.9, 1.2, 75.7); work (0.4)
C4: at (-1.436, 1.334, 0.359); moved by (-0.043, 0.045, 0.066); force (651.7, 90.2, -451.1); work (26.9)
C5: at (-0.963, 1.040, -1.053); moved by (0.043, -0.010, -0.034); force (-659.6, -131.7, 289.1); work (18.4)
C6: at (-1.993, 0.398, -1.844); moved by (-0.086, -0.045, 0.046); force (1204.8, 288.6, -488.0); work (69.5)
C7: at (-3.120, 0.057, -1.408); moved by (0.054, -0.020, 0.050); force (-955.3, -496.8, -337.8); work (29.3)
C8: at (-3.612, 0.284, -0.235); moved by (-0.068, -0.033, -0.099); force (162.6, 282.8, 767.7); work (48.2)
C9: at (-2.576, 0.962, 0.801); moved by (0.083, 0.039, 0.059); force (-328.7, -519.7, -1162.1); work (58.1)
O10: at (2.000, 1.179, 2.064); moved by (0.003, -0.029, 0.040); force (64.0, -138.7, 92.4); work (-4.0)
C11: at (3.078, 0.371, 1.609); moved by (0.025, 0.001, -0.018); force (-286.2, -312.9, 172.9); work (5.3)
O12: at (2.923, -0.094, 0.344); moved by (0.022, 0.030, 0.014); force (-188.0, -153.3, -172.3); work (5.6)
C13: at (1.791, -1.003, 0.047); moved by (-0.048, -0.047, -0.023); force (848.5, 407.6, -392.3); work (25.4)
C14: at (1.779, -1.533, -1.177); moved by (0.000, -0.092, 0.058); force (149.7, 6.0, -543.8); work (16.0)
C15: at (0.684, -2.360, -1.572); moved by (-0.054, -0.084, 0.040); force (296.2, 202.9, -304.5); work (22.6)
C16: at (-0.380, -2.627, -0.830); moved by (-0.132, 0.003, -0.135); force (763.9, 687.5, 852.9); work (107.0)
C17: at (-0.140, -2.193, 0.623); moved by (0.036, -0.050, 0.022); force (-350.6, -133.2, -164.1); work (4.8)
C18: at (0.990, -1.385, 0.905); moved by (0.127, -0.083, -0.093); force (-891.5, -107.4, 1093.0); work (103.0)
H19: at (2.609, 2.708, 0.874); moved by (-0.006, -0.103, 0.058); force (448.3, 232.2, -127.8); work (17.0)
H20: at (0.188, 3.366, 0.058); moved by (-0.143, 0.007, -0.029); force (162.8, 40.8, -21.1); work (11.2)
H21: at (-0.058, 1.392, -1.324); moved by (-0.051, 0.094, 0.022); force (259.1, 64.7, -124.3); work (4.9)
H22: at (-1.563, 0.176, -2.963); moved by (0.040, -0.070, -0.054); force (-156.9, 34.8, 263.4); work (11.5)
H23: at (-3.932, -0.532, -2.166); moved by (-0.065, -0.135, -0.027); force (229.7, 158.3, 169.5); work (20.4)
H24: at (-4.607, 0.116, 0.210); moved by (-0.079, 0.082, -0.001); force (65.9, -20.7, -77.5); work (3.4)
H25: at (-2.897, 1.160, 1.601); moved by (0.028, 0.042, -0.170); force (-416.3, 255.5, 1096.2); work (93.6)
H26: at (3.928, 0.891, 1.562); moved by (-0.069, -0.026, -0.044); force (324.9, 210.9, 19.9); work (14.4)
H27: at (3.091, -0.421, 2.376); moved by (0.014, 0.011, 0.012); force (31.3, 8.4, -35.0); work (-0.1)
H28: at (2.627, -1.177, -2.080); moved by (0.074, -0.024, -0.148); force (-250.7, -114.4, 293.9); work (29.7)
H29: at (0.701, -2.542, -2.649); moved by (0.006, 0.106, -0.022); force (-12.3, -54.2, 28.6); work (3.2)
H30: at (-0.987, -3.242, -1.080); moved by (0.079, 0.027, -0.087); force (-779.2, -675.9, -276.1); work (27.9)
H31: at (-1.126, -2.457, 1.377); moved by (-0.182, -0.060, 0.059); force (332.6, 99.4, -176.4); work (38.5)
H32: at (0.895, -0.778, 2.047); moved by (0.022, 0.117, 0.050); force (55.1, -206.0, -335.1); work (19.8)

Sum of the work: 926.5 kJ/mol. Energy above the relaxed shape: 934.3 kJ/mol

C#CC[C@@H](F)CCN

C1: at (2.449, -1.685, 0.949); moved by (-0.015, -0.015, 0.131); force (-363.4, 833.7, -746.5); work (52.4)
C2: at (2.127, -0.724, 0.048); moved by (0.145, 0.128, -0.028); force (192.0, -727.4, 537.0); work (40.2)
C3: at (1.460, 0.170, -0.890); moved by (0.085, 0.032, -0.079); force (-361.3, 45.2, 463.4); work (32.9)
C4: at (-0.071, -0.184, -1.276); moved by (-0.024, 0.023, -0.045); force (142.1, -172.7, 146.5); work (7.0)
F5: at (0.054, -1.325, -2.104); moved by (0.052, -0.037, 0.006); force (-33.8, 68.6, -14.4); work (2.2)
C6: at (-1.056, -0.660, -0.108); moved by (-0.086, -0.076, -0.016); force (496.8, 344.5, 199.2); work (36.0)
C7: at (-1.012, 0.535, 1.070); moved by (0.032, 0.065, 0.070); force (-31.4, -293.5, 159.0); work (4.5)
N8: at (-1.391, 1.737, 0.509); moved by (0.009, -0.036, 0.075); force (-29.1, 380.4, -49.5); work (8.8)
H9: at (3.003, -2.367, 1.424); moved by (0.104, 0.026, -0.038); force (161.2, -200.3, 161.8); work (-2.7)
H10: at (1.356, 1.065, -0.166); moved by (0.002, -0.046, 0.153); force (34.1, -29.2, -206.2); work (15.1)
H11: at (1.954, 0.238, -1.775); moved by (-0.023, -0.004, -0.063); force (154.1, 83.4, -218.6); work (-4.9)
H12: at (-0.380, 0.679, -1.858); moved by (0.066, 0.043, -0.067); force (-49.2, -21.2, -6.2); work (1.9)
H13: at (-0.611, -1.536, 0.369); moved by (0.009, -0.013, 0.033); force (-32.8, -9.8, -40.3); work (0.7)
H14: at (-1.974, -0.781, -0.530); moved by (-0.011, -0.016, -0.021); force (-256.8, -43.2, -71.7); work (-2.5)
H15: at (0.088, 0.771, 1.477); moved by (0.157, 0.202, 0.000); force (-233.8, -141.1, -51.4); work (32.6)
H16: at (-1.822, 0.217, 1.966); moved by (-0.082, 0.091, 0.195); force (241.0, 26.8, -177.2); work (25.9)
H17: at (-1.269, 2.552, 1.163); moved by (0.150, 0.073, 0.005); force (-25.1, -124.5, -97.9); work (6.7)
H18: at (-2.326, 1.789, 0.131); moved by (0.009, 0.050, 0.085); force (-4.5, -19.7, 12.7); work (0.0)

Sum of the work: 256.8 kJ/mol. Energy above the relaxed shape: 272.8 kJ/mol

C=C[C@@H]1C[C@H]1/C=C/c1ccc(C)cc1

C1: at (1.579, -2.645, -4.892); moved by (-0.012, 0.002, 0.011); force (218.5, -108.2, 8.2); work (1.4)
C2: at (0.950, -1.669, -4.296); moved by (0.031, -0.004, 0.005); force (-290.7, 84.8, -50.9); work (4.8)
C3: at (1.409, -0.893, -3.155); moved by (0.009, -0.013, -0.010); force (60.7, 148.2, 146.1); work (1.4)
C4: at (2.597, -1.362, -2.292); moved by (0.071, -0.009, -0.009); force (-372.1, 49.8, -39.0); work (13.3)
C5: at (1.123, -1.363, -1.710); moved by (0.005, 0.025, 0.027); force (87.2, -166.8, -177.6); work (4.3)
C6: at (0.725, -0.410, -0.707); moved by (0.012, 0.026, -0.011); force (-126.6, -38.3, 121.2); work (1.9)
C7: at (-0.230, -0.694, 0.224); moved by (-0.021, 0.002, -0.015); force (126.4, 173.0, -35.0); work (0.9)
C8: at (-0.679, 0.252, 1.277); moved by (-0.018, 0.036, -0.017); force (-100.3, -133.1, 11.5); work (1.6)
C9: at (-0.015, 1.403, 1.598); moved by (-0.013, -0.007, -0.010); force (79.7, 124.7, 27.4); work (1.1)
C10: at (-0.462, 2.261, 2.611); moved by (0.015, 0.016, 0.005); force (-136.2, -146.7, 13.4); work (2.2)
C11: at (-1.620, 1.900, 3.353); moved by (0.005, -0.025, 0.018); force (91.0, 134.5, -23.8); work (1.7)
C12: at (-2.152, 2.865, 4.398); moved by (-0.001, 0.014, 0.004); force (37.2, -127.7, 27.3); work (0.9)
C13: at (-2.267, 0.707, 3.049); moved by (0.006, -0.022, 0.013); force (-152.5, 114.1, 174.8); work (0.6)
C14: at (-1.836, -0.065, 2.051); moved by (-0.038, 0.046, 0.015); force (158.3, -221.6, -260.7); work (10.1)
H15: at (2.599, -2.929, -4.560); moved by (0.011, -0.005, 0.032); force (-72.0, 14.0, -32.8); work (1.0)
H16: at (1.184, -3.181, -5.722); moved by (0.026, 0.012, 0.006); force (-31.9, -24.2, -35.4); work (0.7)
H17: at (-0.106, -1.450, -4.693); moved by (-0.033, -0.038, -0.033); force (156.0, -5.0, 72.2); work (3.7)
H18: at (1.271, 0.221, -3.250); moved by (-0.029, 0.028, -0.002); force (29.0, -121.3, 0.5); work (2.1)
H19: at (2.966, -2.306, -2.560); moved by (-0.022, -0.006, -0.044); force (73.4, -84.0, 1.4); work (0.6)
H20: at (3.175, -0.607, -1.871); moved by (-0.018, 0.001, 0.003); force (120.0, 78.5, 40.7); work (1.0)
H21: at (0.644, -2.372, -1.676); moved by (-0.012, -0.006, 0.014); force (45.8, 93.7, 10.6); work (0.5)
H22: at (1.180, 0.556, -0.724); moved by (-0.021, 0.022, -0.001); force (27.5, 50.6, -6.3); work (-0.3)
H23: at (-0.649, -1.663, 0.182); moved by (0.046, 0.004, -0.040); force (-62.0, -84.6, 16.6); work (1.9)
H24: at (0.901, 1.660, 1.081); moved by (0.001, -0.024, 0.003); force (-3.8, 2.8, -3.4); work (0.0)
H25: at (0.056, 3.165, 2.827); moved by (0.000, 0.005, -0.006); force (29.2, 46.8, 14.9); work (-0.1)
H26: at (-2.754, 2.304, 5.130); moved by (-0.024, -0.004, -0.008); force (20.3, 32.1, -13.2); work (0.3)
H27: at (-2.775, 3.613, 3.953); moved by (0.025, 0.002, -0.005); force (-33.8, 47.8, -26.5); work (0.3)
H28: at (-1.315, 3.343, 4.907); moved by (0.023, -0.024, 0.004); force (-14.9, 7.2, 6.6); work (0.2)
H29: at (-3.185, 0.443, 3.602); moved by (-0.027, -0.006, 0.008); force (59.2, 8.9, -22.7); work (0.9)
H30: at (-2.277, -1.034, 1.786); moved by (0.041, 0.002, -0.037); force (-22.4, 49.9, 33.9); work (1.0)

Sum of the work: 59.8 kJ/mol. Energy above the relaxed shape: 60.6 kJ/mol